## Conformers (calculated, gas phase, atoms numbered as in the SMILES, hydrogens last, ±0.4 kJ/mol)

### CC(C)c1nc(C(C)(C)C)c[nH]1

conformer	shape	relative energy (kJ/mol)
1	C1-C2-C4-N5 61°; N5-C6-C7-C8 -180°	0.00
2	C1-C2-C4-N5 -118°; N5-C6-C7-C8 -60°	1.86

### O=C1OC[C@H](c2ccncc2)[C@@H]1CCl

conformer	shape	relative energy (kJ/mol)
1	C4-C5-C6-C7 145°; C5-C12-C13-Cl14 69°	0.00
2	C4-C5-C6-C7 -32°; C5-C12-C13-Cl14 -66°	11.08
3	C4-C5-C6-C7 -40°; C5-C12-C13-Cl14 161°	14.63
4	C4-C5-C6-C7 143°; C5-C12-C13-Cl14 81°	17.07
5	C4-C5-C6-C7 150°; C5-C12-C13-Cl14 -70°	19.25

### CO[C@](O)(NC[C@H]1Oc2ocnc21)N1CCNC1

conformer	shape	relative energy (kJ/mol)
1	C1-O2-C3-O4 49°; O2-C3-O4-H22 -88°; O2-C3-N5-C6 -45°; C3-N5-C6-C7 -59°; N5-C6-C7-O8 -170°	0.00
2	C1-O2-C3-O4 177°; O2-C3-O4-H22 -140°; O2-C3-N5-C6 54°; C3-N5-C6-C7 119°; N5-C6-C7-O8 -52°	0.64
3	C1-O2-C3-O4 175°; O2-C3-O4-H22 -162°; O2-C3-N5-C6 54°; C3-N5-C6-C7 133°; N5-C6-C7-O8 -165°; hydrogen bond O4-H···N12 2.10 Å	3.61
4	C1-O2-C3-O4 50°; O2-C3-O4-H22 -79°; O2-C3-N5-C6 -65°; C3-N5-C6-C7 88°; N5-C6-C7-O8 64°	8.36
5	C1-O2-C3-O4 60°; O2-C3-O4-H22 75°; O2-C3-N5-C6 -70°; C3-N5-C6-C7 175°; N5-C6-C7-O8 67°	14.36

### CO[C@](O)(NC[C@@H]1Oc2ocnc21)N1CCNC1

conformer	shape	relative energy (kJ/mol)
1	C1-O2-C3-O4 47°; O2-C3-O4-H22 144°; O2-C3-N5-C6 -170°; C3-N5-C6-C7 -84°; N5-C6-C7-O8 -174°; hydrogen bond O4-H···N12 2.03 Å	0.00
2	C1-O2-C3-O4 51°; O2-C3-O4-H22 -85°; O2-C3-N5-C6 -50°; C3-N5-C6-C7 -73°; N5-C6-C7-O8 -65°	1.72
3	C1-O2-C3-O4 48°; O2-C3-O4-H22 -92°; O2-C3-N5-C6 -159°; C3-N5-C6-C7 -62°; N5-C6-C7-O8 -62°	4.43
4	C1-O2-C3-O4 177°; O2-C3-O4-H22 10°; O2-C3-N5-C6 56°; C3-N5-C6-C7 168°; N5-C6-C7-O8 53°	5.64
5	C1-O2-C3-O4 -178°; O2-C3-O4-H22 12°; O2-C3-N5-C6 68°; C3-N5-C6-C7 -167°; N5-C6-C7-O8 -67°	5.82